## Computed enthalpies of homolysis of CCC1CCCC(OC(C)=O)O1 (isolated molecules, 298.15 K, some bonds left out, machine-learned potential, ±0.5 kcal/mol)

bond  radicals formed                                  enthalpy of homolysis (kcal/mol)
C-C   [CH3] (methyl radical) + [CH2]C1CCCC(OC(C)=O)O1  91.0
C-C   [CH2]C (ethyl radical) + CC(=O)OC1CCC[CH]O1      89.1
C-O   CCC1CCC[CH]O1 + CC([O])=O                        91.1
C-O   CCC1CCCC([O])O1 + C[C]=O (acetyl radical)        97.5
C-C   CCC1CCCC(O[C]=O)O1 + [CH3] (methyl radical)      92.3
C-H   [CH2]CC1CCCC(OC(C)=O)O1 + [H] (hydrogen atom)    101.6
C-H   C[CH]C1CCCC(OC(C)=O)O1 + [H] (hydrogen atom)     100.2
C-H   CC[C]1CCCC(OC(C)=O)O1 + [H] (hydrogen atom)      96.2
C-H   CCC1[CH]CCC(OC(C)=O)O1 + [H] (hydrogen atom)     100.6
C-H   CCC1C[CH]CC(OC(C)=O)O1 + [H] (hydrogen atom)     99.4
C-H   CCC1CCC[C](OC(C)=O)O1 + [H] (hydrogen atom)      97.8
C-H   [CH2]C(=O)OC1CCCC(CC)O1 + [H] (hydrogen atom)    99.1